Calculated bond dissociation enthalpy by substituent (isolated molecules, 298.15 K, ±2 kJ/mol):

| substituent | molecule | product | bond dissociation enthalpy (kJ/mol) |
| --- | --- | --- | --- |
| trimethylsilyl | CC(=C=O)C[Si](C)(C)C | C[C]=C=O + [CH2][Si](C)(C)C | 363 |
| 4-nitrophenyl | CC(=C=O)Cc1ccc([N+](=O)[O-])cc1 | C[C]=C=O + [CH2]c1ccc([N+](=O)[O-])cc1 | 320 |
| methoxy | COCC(C)=C=O | [CH2]OC + C[C]=C=O | 364 |
| hydroxymethyl | CC(=C=O)CCO | C[C]=C=O + [CH2]CO | 377 |
| H | CC(C)=C=O | [CH3] + C[C]=C=O | 373 |

| substituent | molecule | product | bond dissociation enthalpy (kJ/mol) |
| --- | --- | --- | --- |
| methylthio | C=C(C)c1ccc(SC)cc1 | C=C(C)c1[c]cc(SC)cc1 + [H] | 467 |
| methoxy | C=C(C)c1ccc(OC)cc1 | C=C(C)c1[c]cc(OC)cc1 + [H] | 466 |
| trifluoromethyl | C=C(C)c1ccc(C(F)(F)F)cc1 | C=C(C)c1[c]cc(C(F)(F)F)cc1 + [H] | 470 |
| 2-furyl | C=C(C)c1ccc(-c2ccco2)cc1 | C=C(C)c1[c]cc(-c2ccco2)cc1 + [H] | 468 |
| mercapto | C=C(C)c1ccc(S)cc1 | C=C(C)c1[c]cc(S)cc1 + [H] | 468 |

| substituent | molecule | product | bond dissociation enthalpy (kJ/mol) |
| --- | --- | --- | --- |
| 4-fluorophenyl | COC(=O)CC(OC(C)=O)c1ccc(F)cc1 | COC(=O)CC(O[C]=O)c1ccc(F)cc1 + [CH3] | 394 |
| isopropenyl | C=C(C)C(CC(=O)OC)OC(C)=O | C=C(C)C(CC(=O)OC)O[C]=O + [CH3] | 395 |
| 2-oxopropyl | COC(=O)CC(CC(C)=O)OC(C)=O | COC(=O)CC(CC(C)=O)O[C]=O + [CH3] | 395 |
| carboxy | COC(=O)CC(OC(C)=O)C(=O)O | COC(=O)CC(O[C]=O)C(=O)O + [CH3] | 402 |
| H | COC(=O)CCOC(C)=O | COC(=O)CCO[C]=O + [CH3] | 396 |